Enthalpies of homolysis, computed (gas phase, 298.15 K, some bonds left out, machine-learned potential, ±0.5 kcal/mol):

**CCCOC(=O)C(N)O**

{"bond": "C-N", "radicals_formed": "CCCOC(=O)[CH]O + amino radical ([NH2])", "enthalpy_of_homolysis_kcal_per_mol": 75.9}
{"bond": "C-H", "radicals_formed": "CCCOC(=O)[C](N)O + hydrogen atom ([H])", "enthalpy_of_homolysis_kcal_per_mol": 78.6}
{"bond": "C-O", "radicals_formed": "CCCOC(=O)[CH]N + hydroxyl radical ([OH])", "enthalpy_of_homolysis_kcal_per_mol": 80.6}
{"bond": "C-C", "radicals_formed": "CCCO[C]=O + N[CH]O", "enthalpy_of_homolysis_kcal_per_mol": 88.2}
{"bond": "C-C", "radicals_formed": "ethyl radical ([CH2]C) + [CH2]OC(=O)C(N)O", "enthalpy_of_homolysis_kcal_per_mol": 90.2}
{"bond": "C-C", "radicals_formed": "methyl radical ([CH3]) + [CH2]COC(=O)C(N)O", "enthalpy_of_homolysis_kcal_per_mol": 91.1}
{"bond": "C-H", "radicals_formed": "CC[CH]OC(=O)C(N)O + hydrogen atom ([H])", "enthalpy_of_homolysis_kcal_per_mol": 98.7}
{"bond": "C-H", "radicals_formed": "C[CH]COC(=O)C(N)O + hydrogen atom ([H])", "enthalpy_of_homolysis_kcal_per_mol": 99.9}
{"bond": "C-H", "radicals_formed": "[CH2]CCOC(=O)C(N)O + hydrogen atom ([H])", "enthalpy_of_homolysis_kcal_per_mol": 101.8}
{"bond": "C-O", "radicals_formed": "CCC[O] + NC(O)[C]=O", "enthalpy_of_homolysis_kcal_per_mol": 102.0}
{"bond": "N-H", "radicals_formed": "CCCOC(=O)C([NH])O + hydrogen atom ([H])", "enthalpy_of_homolysis_kcal_per_mol": 102.5}
{"bond": "O-H", "radicals_formed": "CCCOC(=O)C(N)[O] + hydrogen atom ([H])", "enthalpy_of_homolysis_kcal_per_mol": 109.2}

**CCCOC(=O)C(N)S**

{"bond": "C-S", "radicals_formed": "CCCOC(=O)[CH]N + sulfanyl radical ([SH])", "enthalpy_of_homolysis_kcal_per_mol": 56.2}
{"bond": "C-N", "radicals_formed": "CCCOC(=O)[CH]S + amino radical ([NH2])", "enthalpy_of_homolysis_kcal_per_mol": 72.6}
{"bond": "C-H", "radicals_formed": "CCCOC(=O)[C](N)S + hydrogen atom ([H])", "enthalpy_of_homolysis_kcal_per_mol": 79.6}
{"bond": "C-C", "radicals_formed": "CCCO[C]=O + N[CH]S", "enthalpy_of_homolysis_kcal_per_mol": 82.8}
{"bond": "S-H", "radicals_formed": "CCCOC(=O)C(N)[S] + hydrogen atom ([H])", "enthalpy_of_homolysis_kcal_per_mol": 88.2}
{"bond": "C-C", "radicals_formed": "ethyl radical ([CH2]C) + [CH2]OC(=O)C(N)S", "enthalpy_of_homolysis_kcal_per_mol": 90.8}
{"bond": "C-C", "radicals_formed": "methyl radical ([CH3]) + [CH2]COC(=O)C(N)S", "enthalpy_of_homolysis_kcal_per_mol": 90.9}
{"bond": "C-H", "radicals_formed": "CC[CH]OC(=O)C(N)S + hydrogen atom ([H])", "enthalpy_of_homolysis_kcal_per_mol": 98.5}
{"bond": "C-H", "radicals_formed": "C[CH]COC(=O)C(N)S + hydrogen atom ([H])", "enthalpy_of_homolysis_kcal_per_mol": 99.6}
{"bond": "N-H", "radicals_formed": "CCCOC(=O)C([NH])S + hydrogen atom ([H])", "enthalpy_of_homolysis_kcal_per_mol": 101.2}
{"bond": "C-O", "radicals_formed": "CCC[O] + NC(S)[C]=O", "enthalpy_of_homolysis_kcal_per_mol": 101.3}
{"bond": "C-H", "radicals_formed": "[CH2]CCOC(=O)C(N)S + hydrogen atom ([H])", "enthalpy_of_homolysis_kcal_per_mol": 101.8}